**Effects of one substituent (calculated, isolated molecules, 298.15 K, ±0.02 eV)**

**Bond dissociation enthalpy**

substituent: molecule | product | bond dissociation enthalpy (eV)
methylthio: CSCNC(=O)c1cccc(C(C)C)c1 | [CH2]SC + CC(C)c1cccc(C([NH])=O)c1 | 3.806
acetyl: CC(=O)CNC(=O)c1cccc(C(C)C)c1 | [CH2]C(C)=O + CC(C)c1cccc(C([NH])=O)c1 | 3.920
acetamido: CC(=O)NCNC(=O)c1cccc(C(C)C)c1 | [CH2]NC(C)=O + CC(C)c1cccc(C([NH])=O)c1 | 4.019
chloro: CC(C)c1cccc(C(=O)NCCl)c1 | CC(C)c1cccc(C([NH])=O)c1 + [CH2]Cl | 4.035
bromo: CC(C)c1cccc(C(=O)NCBr)c1 | CC(C)c1cccc(C([NH])=O)c1 + [CH2]Br | 4.101
ethyl: CCCNC(=O)c1cccc(C(C)C)c1 | [CH2]CC + CC(C)c1cccc(C([NH])=O)c1 | 4.102
methoxy: COCNC(=O)c1cccc(C(C)C)c1 | [CH2]OC + CC(C)c1cccc(C([NH])=O)c1 | 4.104
methylsulfonyl: CC(C)c1cccc(C(=O)NCS(C)(=O)=O)c1 | CC(C)c1cccc(C([NH])=O)c1 + [CH2]S(C)(=O)=O | 4.261

**Deprotonation enthalpy**

substituent: molecule | product | deprotonation enthalpy (eV)
nitro: CC(=O)OCC#CC[N+](=O)[O-] | CC(=O)OCC#C[CH-][N+](=O)[O-] | 14.542
formyl: CC(=O)OCC#CCC=O | CC(=O)OCC#C[CH-]C=O | 14.869
cyano: CC(=O)OCC#CCC#N | CC(=O)OCC#C[CH-]C#N | 14.902
carboxy: CC(=O)OCC#CCC(=O)O | CC(=O)OCC#C[CH-]C(=O)O | 14.984
methylsulfonyl: CC(=O)OCC#CCS(C)(=O)=O | CC(=O)OCC#C[CH-]S(C)(=O)=O | 15.012
acetyl: CC(=O)CC#CCOC(C)=O | CC(=O)[CH-]C#CCOC(C)=O | 15.051
methoxycarbonyl: COC(=O)CC#CCOC(C)=O | COC(=O)[CH-]C#CCOC(C)=O | 15.064
carbamoyl: CC(=O)OCC#CCC(N)=O | CC(=O)OCC#C[CH-]C(N)=O | 15.323

**Proton affinity**

substituent: molecule | product | proton affinity (eV)
nitro: CN(C)C1CN([N+](=O)[O-])CCO1 | CN(C)C1C[NH+]([N+](=O)[O-])CCO1 | 8.515
trifluoromethyl: CN(C)C1CN(C(F)(F)F)CCO1 | CN(C)C1C[NH+](C(F)(F)F)CCO1 | 9.048
ethynyl: C#CN1CCOC(N(C)C)C1 | C#C[NH+]1CCOC(N(C)C)C1 | 9.071
chloro: CN(C)C1CN(Cl)CCO1 | CN(C)C1C[NH+](Cl)CCO1 | 9.125
acetoxy: CC(=O)ON1CCOC(N(C)C)C1 | CC(=O)O[NH+]1CCOC(N(C)C)C1 | 9.624
H: CN(C)C1CNCCO1 | CN(C)C1C[NH2+]CCO1 | 9.690
methylthio: CSN1CCOC(N(C)C)C1 | CS[NH+]1CCOC(N(C)C)C1 | 9.696
isopropyl: CC(C)N1CCOC(N(C)C)C1 | CC(C)[NH+]1CCOC(N(C)C)C1 | 10.171